Conformers (computed, gas phase, atoms numbered as in the SMILES, hydrogens last, ±0.004 eV):

O/N=C\c1c[nH]cc1CCCN(O)c1cnsc1:

conformer: shape, ΔE (eV)
1: H19-O1-N2-C3 179°; N2-C3-C4-C5 16°; C7-C8-C9-C10 -104°; C8-C9-C10-C11 -144°; C9-C10-C11-N12 70°, 0.000
2: H19-O1-N2-C3 -177°; N2-C3-C4-C5 -14°; C7-C8-C9-C10 111°; C8-C9-C10-C11 -61°; C9-C10-C11-N12 166°, 0.009
3: H19-O1-N2-C3 180°; N2-C3-C4-C5 -2°; C7-C8-C9-C10 103°; C8-C9-C10-C11 176°; C9-C10-C11-N12 178°, 0.057
4: H19-O1-N2-C3 180°; N2-C3-C4-C5 0°; C7-C8-C9-C10 -104°; C8-C9-C10-C11 -176°; C9-C10-C11-N12 64°, 0.084

O/N=C/c1cc(B(O)O)ccc1O:

1: H14-O1-N2-C3 179°; N2-C3-C4-C5 180°; C5-C6-B7-O8 -179°; C6-B7-O8-H17 -179°; C6-B7-O9-H18 -180°; hydrogen bond O13-H···N2 1.81 Å, 0.000
2: H14-O1-N2-C3 -1°; N2-C3-C4-C5 180°; C5-C6-B7-O8 0°; C6-B7-O8-H17 180°; C6-B7-O9-H18 180°; hydrogen bond O13-H···N2 1.81 Å, 0.190
3: H14-O1-N2-C3 -179°; N2-C3-C4-C5 4°; C5-C6-B7-O8 -1°; C6-B7-O8-H17 -180°; C6-B7-O9-H18 -180°, 0.294
4: H14-O1-N2-C3 179°; N2-C3-C4-C5 -24°; C5-C6-B7-O8 -179°; C6-B7-O8-H17 180°; C6-B7-O9-H18 180°, 0.365
5: H14-O1-N2-C3 180°; N2-C3-C4-C5 179°; C5-C6-B7-O8 0°; C6-B7-O8-H17 180°; C6-B7-O9-H18 -180°, 0.400

O/N=C/c1cc(C(F)(F)F)ccc1F:

1: H15-O1-N2-C3 180°; N2-C3-C4-C5 -1°; C5-C6-C7-F8 1°, 0.000
2: H15-O1-N2-C3 180°; N2-C3-C4-C5 -1°; C5-C6-C7-F8 -155°, 0.002
3: H15-O1-N2-C3 -180°; N2-C3-C4-C5 -180°; C5-C6-C7-F8 1°, 0.103

O/N=C\c1cc(C(F)(F)F)ccc1F:

1: H15-O1-N2-C3 -179°; N2-C3-C4-C5 -7°; C5-C6-C7-F8 -160°, 0.000
2: H15-O1-N2-C3 -180°; N2-C3-C4-C5 126°; C5-C6-C7-F8 30°, 0.091
3: H15-O1-N2-C3 180°; N2-C3-C4-C5 125°; C5-C6-C7-F8 -154°, 0.091

O/N=C/c1cc(CN[C@@]23CCCO[C@@H]2CCC3)c2ncncc2c1:

1: H25-O1-N2-C3 -180°; N2-C3-C4-C5 -180°; C5-C6-C7-N8 108°; C6-C7-N8-C9 169°; C7-N8-C9-C10 57°; N8 on C9 equatorial; C17 on C9 axial; C15 on C14 equatorial, 0.000
2: H25-O1-N2-C3 -179°; N2-C3-C4-C5 3°; C5-C6-C7-N8 -116°; C6-C7-N8-C9 61°; C7-N8-C9-C10 -77°; N8 on C9 equatorial; C17 on C9 axial; C15 on C14 equatorial, 0.005
3: H25-O1-N2-C3 -180°; N2-C3-C4-C5 -1°; C5-C6-C7-N8 -112°; C6-C7-N8-C9 172°; C7-N8-C9-C10 52°; N8 on C9 axial; C17 on C9 equatorial; C15 on C14 axial, 0.026
4: H25-O1-N2-C3 180°; N2-C3-C4-C5 0°; C5-C6-C7-N8 -94°; C6-C7-N8-C9 -180°; C7-N8-C9-C10 62°; N8 on C9 equatorial; C17 on C9 axial; C15 on C14 equatorial, 0.046
5: H25-O1-N2-C3 -180°; N2-C3-C4-C5 1°; C5-C6-C7-N8 55°; C6-C7-N8-C9 167°; C7-N8-C9-C10 57°; N8 on C9 equatorial; C17 on C9 axial; C15 on C14 equatorial, 0.050

O/N=C\c1cc(CN[C@@]23CCCO[C@@H]2CCC3)c2ncncc2c1:

1: H25-O1-N2-C3 -180°; N2-C3-C4-C5 -179°; C5-C6-C7-N8 -108°; C6-C7-N8-C9 176°; C7-N8-C9-C10 54°; N8 on C9 axial; C17 on C9 equatorial; C15 on C14 axial, 0.000
2: H25-O1-N2-C3 178°; N2-C3-C4-C5 15°; C5-C6-C7-N8 -57°; C6-C7-N8-C9 -79°; C7-N8-C9-C10 -47°; N8 on C9 equatorial; C17 on C9 axial; C15 on C14 equatorial, 0.016
3: H25-O1-N2-C3 180°; N2-C3-C4-C5 -180°; C5-C6-C7-N8 56°; C6-C7-N8-C9 80°; C7-N8-C9-C10 -82°; N8 on C9 equatorial; C17 on C9 axial; C15 on C14 equatorial, 0.032
4: H25-O1-N2-C3 -180°; N2-C3-C4-C5 179°; C5-C6-C7-N8 -111°; C6-C7-N8-C9 175°; C7-N8-C9-C10 50°, 0.037
5: H25-O1-N2-C3 -179°; N2-C3-C4-C5 5°; C5-C6-C7-N8 61°; C6-C7-N8-C9 80°; C7-N8-C9-C10 -82°; N8 on C9 equatorial; C17 on C9 axial; C15 on C14 equatorial, 0.070